A distorted molecule, calculated positions (Å) and forces (eV/Å, ±0.009). Atoms in the order of the SMILES, hydrogens last

COC(=O)C(=O)c1ccncc1:

Energy above the relaxed shape: 0.569 eV

19
positions, forces
C 3.717 -0.553 -0.607 0.076 0.190 0.110
O 2.346 -0.843 -0.924 1.045 -2.392 -0.892
C 1.471 0.032 -0.694 1.798 7.486 3.875
O 1.791 1.196 -0.145 -1.643 -4.648 -2.280
C 0.079 -0.209 -1.090 -0.863 -0.719 -0.254
O -0.094 -0.639 -2.206 -0.318 -0.077 -0.494
C -1.042 0.046 -0.144 0.099 0.158 0.073
C -0.856 0.510 1.154 0.012 0.018 0.056
C -1.977 0.681 1.961 0.021 -0.036 -0.060
N -3.223 0.425 1.565 -0.046 -0.011 -0.027
C -3.387 -0.023 0.314 0.001 0.003 0.020
C -2.340 -0.229 -0.571 0.054 -0.002 -0.013
H 4.060 0.294 -1.194 -0.077 0.017 0.007
H 4.267 -1.450 -0.863 -0.087 -0.016 -0.023
H 3.816 -0.324 0.451 -0.083 0.018 -0.046
H 0.126 0.755 1.530 0.005 0.005 -0.052
H -1.865 1.045 2.973 0.007 0.010 0.026
H -4.406 -0.225 0.012 0.016 0.004 0.006
H -2.512 -0.596 -1.571 -0.016 -0.006 -0.030